**Computed effects of one substituent (isolated molecules, 298.15 K, machine-learned potential, ±0.02 eV)**

Addition of bromine to the C=C bond with BrBr:

| substituent | molecule | product | reaction enthalpy (eV) |
| --- | --- | --- | --- |
| aminomethyl | C=CC(OC(=O)CCN)Oc1ccccc1 | NCCC(=O)OC(Oc1ccccc1)C(Br)CBr | -1.195 |
| dihydroxyboryl | C=CC(OC(=O)CB(O)O)Oc1ccccc1 | O=C(CB(O)O)OC(Oc1ccccc1)C(Br)CBr | -1.290 |
| nitro | C=CC(OC(=O)C[N+](=O)[O-])Oc1ccccc1 | O=C(C[N+](=O)[O-])OC(Oc1ccccc1)C(Br)CBr | -1.215 |
| carbamoyl | C=CC(OC(=O)CC(N)=O)Oc1ccccc1 | NC(=O)CC(=O)OC(Oc1ccccc1)C(Br)CBr | -1.221 |
| dimethylamino | C=CC(OC(=O)CN(C)C)Oc1ccccc1 | CN(C)CC(=O)OC(Oc1ccccc1)C(Br)CBr | -1.231 |
| H | C=CC(OC(C)=O)Oc1ccccc1 | CC(=O)OC(Oc1ccccc1)C(Br)CBr | -1.233 |
| tert-butyl | C=CC(OC(=O)CC(C)(C)C)Oc1ccccc1 | CC(C)(C)CC(=O)OC(Oc1ccccc1)C(Br)CBr | -1.159 |

Bond dissociation enthalpy:

| substituent | molecule | product | bond dissociation enthalpy (eV) |
| --- | --- | --- | --- |
| cyclopropyl | CS(=O)(=O)Oc1ccc(C2CC2)o1 | CS(=O)(=O)Oc1[c]cc(C2CC2)o1 + [H] | 5.275 |
| hydroxymethyl | CS(=O)(=O)Oc1ccc(CO)o1 | CS(=O)(=O)Oc1[c]cc(CO)o1 + [H] | 5.287 |
| methoxycarbonyl | COC(=O)c1ccc(OS(C)(=O)=O)o1 | COC(=O)c1c[c]c(OS(C)(=O)=O)o1 + [H] | 5.292 |
| vinyl | C=Cc1ccc(OS(C)(=O)=O)o1 | C=Cc1c[c]c(OS(C)(=O)=O)o1 + [H] | 5.287 |
| aminomethyl | CS(=O)(=O)Oc1ccc(CN)o1 | CS(=O)(=O)Oc1[c]cc(CN)o1 + [H] | 5.275 |
| H | CS(=O)(=O)Oc1ccco1 (2-methylsulfonyloxyfuran) | CS(=O)(=O)Oc1[c]cco1 + [H] | 5.288 |
| dimethylamino | CN(C)c1ccc(OS(C)(=O)=O)o1 | CN(C)c1c[c]c(OS(C)(=O)=O)o1 + [H] | 5.263 |
| mercapto | CS(=O)(=O)Oc1ccc(S)o1 | CS(=O)(=O)Oc1[c]cc(S)o1 + [H] | 5.280 |

| substituent | molecule | product | bond dissociation enthalpy (eV) |
| --- | --- | --- | --- |
| carbamoyl | NC(=O)CCCCC(=O)O | [CH2]CCC(N)=O + [CH2]C(=O)O | 3.773 |
| dimethylamino | CN(C)CCCCC(=O)O | [CH2]CCN(C)C + [CH2]C(=O)O | 3.760 |
| acetyl | CC(=O)CCCCC(=O)O | [CH2]CCC(C)=O + [CH2]C(=O)O | 3.782 |
| phenyl | O=C(O)CCCCc1ccccc1 | [CH2]C(=O)O + [CH2]CCc1ccccc1 | 3.740 |
| carboxy | O=C(O)CCCCC(=O)O | [CH2]C(=O)O + [CH2]CCC(=O)O | 3.702 |
| aminomethyl | NCCCCCC(=O)O | [CH2]CCCN + [CH2]C(=O)O | 3.739 |
| methylsulfonyl | CS(=O)(=O)CCCCC(=O)O | [CH2]CCS(C)(=O)=O + [CH2]C(=O)O | 3.766 |
| isopropyl | CC(C)CCCCC(=O)O | [CH2]CCC(C)C + [CH2]C(=O)O | 3.737 |
| ethyl | CCCCCCC(=O)O | [CH2]CCCC + [CH2]C(=O)O | 3.708 |
| methoxy | COCCCCC(=O)O | [CH2]CCOC + [CH2]C(=O)O | 3.756 |
| methoxycarbonyl | COC(=O)CCCCC(=O)O | [CH2]CCC(=O)OC + [CH2]C(=O)O | 3.749 |
| tert-butyl | CC(C)(C)CCCCC(=O)O | [CH2]CCC(C)(C)C + [CH2]C(=O)O | 3.742 |
| trifluoromethyl | O=C(O)CCCCC(F)(F)F | [CH2]C(=O)O + [CH2]CCC(F)(F)F | 3.742 |
| cyclopropyl | O=C(O)CCCCC1CC1 | [CH2]C(=O)O + [CH2]CCC1CC1 | 3.736 |
| H | CCCCC(=O)O | [CH2]CC + [CH2]C(=O)O | 3.732 |
| acetoxy | CC(=O)OCCCCC(=O)O | [CH2]CCOC(C)=O + [CH2]C(=O)O | 3.749 |
| hydroxy | O=C(O)CCCCO | [CH2]C(=O)O + [CH2]CCO | 3.821 |
| acetamido | CC(=O)NCCCCC(=O)O | [CH2]CCNC(C)=O + [CH2]C(=O)O | 3.773 |
| bromo | O=C(O)CCCCBr | [CH2]C(=O)O + [CH2]CCBr | 3.759 |
| methylthio | CSCCCCC(=O)O | [CH2]CCSC + [CH2]C(=O)O | 3.738 |
| cyano | N#CCCCCC(=O)O | [CH2]CCC#N + [CH2]C(=O)O | 3.733 |
| hydroxymethyl | O=C(O)CCCCCO | [CH2]C(=O)O + [CH2]CCCO | 3.747 |
| ethynyl | C#CCCCCC(=O)O | C#CCC[CH2] + [CH2]C(=O)O | 3.750 |
| chloro | O=C(O)CCCCCl | [CH2]C(=O)O + [CH2]CCCl | 3.760 |
| formyl | O=CCCCCC(=O)O | [CH2]CCC=O + [CH2]C(=O)O | 3.741 |
| fluoro | O=C(O)CCCCF | [CH2]C(=O)O + [CH2]CCF | 3.754 |
| nitro | O=C(O)CCCC[N+](=O)[O-] | [CH2]C(=O)O + [CH2]CC[N+](=O)[O-] | 3.771 |
| mercapto | O=C(O)CCCCS | [CH2]C(=O)O + [CH2]CCS | 3.733 |
| amino | NCCCCC(=O)O | [CH2]CCN + [CH2]C(=O)O | 3.740 |
| vinyl | C=CCCCCC(=O)O | [CH2]CCC=C + [CH2]C(=O)O | 3.740 |
| methyl | CCCCCC(=O)O | [CH2]CCC + [CH2]C(=O)O | 3.726 |
| benzyl | O=C(O)CCCCCc1ccccc1 | [CH2]C(=O)O + [CH2]CCCc1ccccc1 | 3.741 |